# Bond lengths and angles, computed (isolated molecules, atoms numbered as in the SMILES, hydrogens last)

## CP(C)[C@H]1CCCS[C@H]2[C@H]1CN[C@@]1(C(C)(C)C)CCSC[C@H]21

bond	length (Å)
C1-P2	1.840
P2-C3	1.840
P2-C4	1.859
C4-C5	1.541
C5-C6	1.530
C6-C7	1.523
C7-S8	1.813
S8-C9	1.827
C9-C10	1.534
C10-C11	1.523
C11-N12	1.453
N12-C13	1.472
C13-C14	1.604
C14-C15	1.535
C14-C16	1.538
C14-C17	1.542
C13-C18	1.565
C18-C19	1.523
C19-S20	1.807
S20-C21	1.825
C21-C22	1.524
C10-C4	1.538
C22-C13	1.560
C22-C9	1.544
C1-H23	1.089
C1-H24	1.092
C1-H25	1.090
C3-H26	1.090
C3-H27	1.092
C3-H28	1.089
C4-H29	1.094
C5-H30	1.093
C5-H31	1.094
C6-H32	1.094
C6-H33	1.093
C7-H34	1.090
C7-H35	1.092
C9-H36	1.085
C10-H37	1.095
C11-H38	1.091
C11-H39	1.098
N12-H40	1.010
C15-H41	1.092
C15-H42	1.091
C15-H43	1.090
C16-H44	1.092
C16-H45	1.090
C16-H46	1.086
C17-H47	1.091
C17-H48	1.085
C17-H49	1.088
C18-H50	1.085
C18-H51	1.092
C19-H52	1.089
C19-H53	1.089
C21-H54	1.085
C21-H55	1.090
C22-H56	1.094

angle	value (degrees)
C1-P2-C3	97.8
C1-P2-C4	99.5
C3-P2-C4	98.4
P2-C4-C5	110.1
P2-C4-C10	112.2
C5-C4-C10	115.1
C4-C5-C6	112.7
C5-C6-C7	115.9
C6-C7-S8	116.5
C7-S8-C9	98.1
S8-C9-C10	111.1
S8-C9-C22	112.5
C10-C9-C22	110.1
C9-C10-C11	108.2

## COCc1cc([C@H]2CO2)[nH]n1

bond	length (Å)
C1-O2	1.412
O2-C3	1.414
C3-C4	1.495
C4:C5	1.413
C5:C6	1.376
C6-C7	1.472
C7-C8	1.466
C8-O9	1.431
C6:N10	1.351
N10:N11	1.345
N11:C4	1.330
O9-C7	1.431
C1-H12	1.093
C1-H13	1.086
C1-H14	1.094
C3-H15	1.089
C3-H16	1.094
C5-H17	1.075
C7-H18	1.083
C8-H19	1.082
C8-H20	1.082
N10-H21	1.004

angle	value (degrees)
C1-O2-C3	112.0
O2-C3-C4	112.6
C3-C4-C5	127.9
C3-C4-N11	120.6
C5-C4-N11	111.5
C4-C5-C6	104.6
C5-C6-C7	132.8
C5-C6-N10	106.4
C7-C6-N10	120.8
C6-C7-C8	121.0
C6-C7-O9	114.6
C8-C7-O9	59.2
C7-C8-O9	59.2
C8-O9-C7	61.6

## CC(C)(CF)c1cnc2nc([Si](C)(C)C)n([C@H](Cl)CO)c2n1

bond	length (Å)
C1-C2	1.525
C2-C3	1.533
C2-C4	1.523
C4-F5	1.387
C2-C6	1.519
C6:C7	1.404
C7:N8	1.338
N8:C9	1.324
C9:N10	1.377
N10:C11	1.318
C11-Si12	1.897
Si12-C13	1.853
Si12-C14	1.868
Si12-C15	1.864
C11:N16	1.399
N16-C17	1.437
C17-Cl18	1.793
C17-C19	1.530
C19-O20	1.395
N16:C21	1.374
C21:N22	1.319
N22:C6	1.344
C21:C9	1.406
C1-H23	1.088
C1-H24	1.090
C1-H25	1.090
C3-H26	1.090
C3-H27	1.090
C3-H28	1.089
C4-H29	1.091
C4-H30	1.089
C7-H31	1.079
C13-H32	1.089
C13-H33	1.091
C13-H34	1.089
C14-H35	1.091
C14-H36	1.091
C14-H37	1.091
C15-H38	1.092
C15-H39	1.090
C15-H40	1.090
C17-H41	1.087
C19-H42	1.097
C19-H43	1.089
O20-H44	0.973

angle	value (degrees)
C1-C2-C3	109.5
C1-C2-C4	109.2
C1-C2-C6	112.7
C3-C2-C4	107.5
C3-C2-C6	109.2
C4-C2-C6	108.7
C2-C4-F5	110.3
C2-C6-C7	123.6
C2-C6-N22	115.6
C7-C6-N22	120.9
C6-C7-N8	124.4
C7-N8-C9	114.1
N8-C9-N10	128.1
N8-C9-C21	121.6